Proton affinities, calculated (gas phase, 298.15 K, ±2 kJ/mol):

**CSc1cc(C(N)=O)ccc1C(C)=O**

ion formed	atom	proton affinity (kJ/mol)
CSc1cc(C(N)=O)ccc1C(C)=[OH+]	O	894
CSc1cc(C(N)=[OH+])ccc1C(C)=O	O	880

**O=C([SiH3])C(=O)S**

ion formed	atom	proton affinity (kJ/mol)
O=C([SiH3])C(=[OH+])S	O	781
O=C(S)C(=[OH+])[SiH3]	O	737
O=C([SiH3])C(=O)[SH2+]	S	737

**c1ccc(Cc2ccon2)cc1**

ion formed	atom	proton affinity (kJ/mol)
c1ccc(Cc2cco[nH+]2)cc1	N	893